# Calculated geometry of CC[C@@H](O)[C@H](C)O, C5H12O2 (gas phase, Å, at the energy minimum)

Rotational constants (GHz): 4.505, 1.618, 1.446

19
CC[C@@H](O)[C@H](C)O C5H12O2
C -2.4793 -0.3487 0.7372
C -1.0470 0.1633 0.7841
C -0.1436 -0.5837 -0.1743
O -0.5863 -0.3101 -1.4937
C 1.3296 -0.2238 -0.0266
C 1.6291 1.2463 -0.2385
O 1.9899 -1.0267 -1.0093
H -2.8857 -0.2476 -0.2666
H -2.5232 -1.4022 1.0143
H -3.1163 0.2064 1.4238
H -0.6437 0.0634 1.7949
H -1.0249 1.2235 0.5275
H -0.2260 -1.6603 0.0215
H 0.0602 -0.7135 -2.0807
H 1.6551 -0.5327 0.9726
H 1.2255 1.5795 -1.1927
H 1.1955 1.8504 0.5565
H 2.7067 1.4172 -0.2304
H 2.8845 -0.7007 -1.1195